**Acidities, calculated (gas phase, 298.15 K, ±0.02 eV)**

c1cc2c([nH]1)C(CNc1ccc3c(c1)OCCC3)OCC2

{"ion_formed": "c1cc2c([n-]1)C(CNc1ccc3c(c1)OCCC3)OCC2", "atom": "N", "deprotonation_enthalpy_ev": 14.968}
{"ion_formed": "c1cc2c([nH]1)C(C[N-]c1ccc3c(c1)OCCC3)OCC2", "atom": "N", "deprotonation_enthalpy_ev": 15.242}

c1cc2c([nH]1)CCCC2

{"ion_formed": "c1cc2c([n-]1)CCCC2", "atom": "N", "deprotonation_enthalpy_ev": 15.567}

c1cc2c([nH]1)CCCN2

{"ion_formed": "c1cc2c([n-]1)CCCN2", "atom": "N", "deprotonation_enthalpy_ev": 15.588}
{"ion_formed": "c1cc2c([nH]1)CCC[N-]2", "atom": "N", "deprotonation_enthalpy_ev": 16.473}

c1cc2c([nH]1)CCCO2

{"ion_formed": "c1cc2c([n-]1)CCCO2", "atom": "N", "deprotonation_enthalpy_ev": 15.484}

c1cc2c([nH]1)CCCS2

{"ion_formed": "c1cc2c([n-]1)CCCS2", "atom": "N", "deprotonation_enthalpy_ev": 15.296}

c1cc2c([nH]1)CCN2

{"ion_formed": "c1cc2c([n-]1)CCN2", "atom": "N", "deprotonation_enthalpy_ev": 15.528}
{"ion_formed": "c1cc2c([nH]1)CC[N-]2", "atom": "N", "deprotonation_enthalpy_ev": 16.359}

c1cc2c([nH]1)CCNC2

{"ion_formed": "c1cc2c([n-]1)CCNC2", "atom": "N", "deprotonation_enthalpy_ev": 15.456}
{"ion_formed": "c1cc2c([nH]1)CC[N-]C2", "atom": "N", "deprotonation_enthalpy_ev": 16.897}

c1cc2c([nH]1)CCS2

{"ion_formed": "c1cc2c([n-]1)CCS2", "atom": "N", "deprotonation_enthalpy_ev": 15.221}

c1cc2c([nH]1)CSCC2

{"ion_formed": "c1cc2c([n-]1)CSCC2", "atom": "N", "deprotonation_enthalpy_ev": 15.312}

c1cc2c([nH]1)NCCC2

{"ion_formed": "c1cc2c([n-]1)NCCC2", "atom": "N", "deprotonation_enthalpy_ev": 15.468}
{"ion_formed": "c1cc2c([nH]1)[N-]CCC2", "atom": "N", "deprotonation_enthalpy_ev": 15.988}